**Calculated bond dissociation enthalpies (isolated molecules, 298.15 K, ±2 kJ/mol)**

**COCC=NCC#N**

| bond | radicals formed | bond dissociation enthalpy (kJ/mol) |
| --- | --- | --- |
| C-N | COCC=[N] + [CH2]C#N | 271 |
| C-O | methoxy radical (C[O]) + [CH2]C=NCC#N | 307 |
| C-H | CO[CH]C=NCC#N + hydrogen atom ([H]) | 342 |
| C-H | COCC=N[CH]C#N + hydrogen atom ([H]) | 347 |
| C-O | methyl radical ([CH3]) + N#CCN=CC[O] | 352 |
| C-C | [CH2]OC + [CH]=NCC#N | 364 |
| C-H | [CH2]OCC=NCC#N + hydrogen atom ([H]) | 404 |
| C-H | COC[C]=NCC#N + hydrogen atom ([H]) | 410 |
| C-C | [CH2]N=CCOC + [C]#N | 441 |

**COCC=NCC(C)=O**

| bond | radicals formed | bond dissociation enthalpy (kJ/mol) |
| --- | --- | --- |
| C-N | COCC=[N] + [CH2]C(C)=O | 286 |
| C-C | [CH2]N=CCOC + acetyl radical (C[C]=O) | 296 |
| C-O | methoxy radical (C[O]) + [CH2]C=NCC(C)=O | 303 |
| C-H | COCC=N[CH]C(C)=O + hydrogen atom ([H]) | 341 |
| C-H | CO[CH]C=NCC(C)=O + hydrogen atom ([H]) | 351 |
| C-O | methyl radical ([CH3]) + CC(=O)CN=CC[O] | 351 |
| C-C | COCC=NC[C]=O + methyl radical ([CH3]) | 357 |
| C-C | [CH2]OC + [CH]=NCC(C)=O | 360 |
| C-H | [CH2]C(=O)CN=CCOC + hydrogen atom ([H]) | 401 |
| C-H | [CH2]OCC=NCC(C)=O + hydrogen atom ([H]) | 403 |
| C-H | COC[C]=NCC(C)=O + hydrogen atom ([H]) | 408 |

**COCC=NCC(F)F**

| bond | radicals formed | bond dissociation enthalpy (kJ/mol) |
| --- | --- | --- |
| C-O | methoxy radical (C[O]) + [CH2]C=NCC(F)F | 306 |
| C-N | COCC=[N] + [CH2]C(F)F | 322 |
| C-H | CO[CH]C=NCC(F)F + hydrogen atom ([H]) | 346 |
| C-C | [CH2]N=CCOC + F[CH]F | 350 |
| C-O | methyl radical ([CH3]) + [O]CC=NCC(F)F | 352 |
| C-C | [CH2]OC + [CH]=NCC(F)F | 363 |
| C-H | COCC=N[CH]C(F)F + hydrogen atom ([H]) | 372 |
| C-H | [CH2]OCC=NCC(F)F + hydrogen atom ([H]) | 405 |
| C-H | COC[C]=NCC(F)F + hydrogen atom ([H]) | 411 |
| C-H | COCC=NC[C](F)F + hydrogen atom ([H]) | 430 |
| C-F | COCC=NC[CH]F + fluorine atom ([F]) | 508 |

**COCC=NCCO**

| bond | radicals formed | bond dissociation enthalpy (kJ/mol) |
| --- | --- | --- |
| C-O | methoxy radical (C[O]) + [CH2]C=NCCO | 305 |
| C-C | [CH2]N=CCOC + [CH2]O | 321 |
| C-N | COCC=[N] + [CH2]CO | 323 |
| C-H | CO[CH]C=NCCO + hydrogen atom ([H]) | 343 |
| C-O | methyl radical ([CH3]) + [O]CC=NCCO | 351 |
| C-C | [CH2]OC + [CH]=NCCO | 360 |
| C-H | COCC=N[CH]CO + hydrogen atom ([H]) | 362 |
| C-H | COCC=NC[CH]O + hydrogen atom ([H]) | 398 |
| C-O | [CH2]CN=CCOC + hydroxyl radical ([OH]) | 403 |
| C-H | COC[C]=NCCO + hydrogen atom ([H]) | 407 |
| C-H | [CH2]OCC=NCCO + hydrogen atom ([H]) | 407 |
| O-H | COCC=NCC[O] + hydrogen atom ([H]) | 444 |